## Computed conformers (gas phase, atoms numbered as in the SMILES, hydrogens last, ±0.4 kJ/mol)

### N[C@H](C(=O)OCC=O)C1CC1

conformer: shape, relative energy (kJ/mol)
1: H12-N1-C2-C3 35°; N1-C2-C3-O4 -16°; C2-C3-O5-C6 -176°; C3-O5-C6-C7 75°; O5-C6-C7-O8 0°, 0.00
2: H12-N1-C2-C3 161°; N1-C2-C3-O4 -35°; C2-C3-O5-C6 171°; C3-O5-C6-C7 -75°; O5-C6-C7-O8 0°, 0.24
3: H12-N1-C2-C3 58°; N1-C2-C3-O4 -25°; C2-C3-O5-C6 171°; C3-O5-C6-C7 -73°; O5-C6-C7-O8 -1°, 2.11
4: H12-N1-C2-C3 61°; N1-C2-C3-O4 -27°; C2-C3-O5-C6 -179°; C3-O5-C6-C7 -75°; O5-C6-C7-O8 -3°, 2.38
5: H12-N1-C2-C3 -59°; N1-C2-C3-O4 -37°; C2-C3-O5-C6 -175°; C3-O5-C6-C7 74°; O5-C6-C7-O8 1°, 2.68

### N[C@H](C(=O)OCCl)C(F)(F)F

1: H12-N1-C2-C3 170°; N1-C2-C3-O4 -32°; C2-C3-O5-C6 176°; C3-O5-C6-Cl7 -83°; N1-C2-C8-F9 61°, 0.00
2: H12-N1-C2-C3 41°; N1-C2-C3-O4 -27°; C2-C3-O5-C6 180°; C3-O5-C6-Cl7 84°; N1-C2-C8-F9 175°, 2.04
3: H12-N1-C2-C3 -76°; N1-C2-C3-O4 -25°; C2-C3-O5-C6 176°; C3-O5-C6-Cl7 -82°; N1-C2-C8-F9 176°, 3.94
4: H12-N1-C2-C3 -28°; N1-C2-C3-O4 14°; C2-C3-O5-C6 -176°; C3-O5-C6-Cl7 83°; N1-C2-C8-F9 -48°, 4.46
5: H12-N1-C2-C3 171°; N1-C2-C3-O4 -34°; C2-C3-O5-C6 178°; C3-O5-C6-Cl7 178°; N1-C2-C8-F9 -60°, 6.33

### N[C@H](C(=O)OCCl)C1CC1

1: H11-N1-C2-C3 -58°; N1-C2-C3-O4 -35°; C2-C3-O5-C6 177°; C3-O5-C6-Cl7 -85°; N1-C2-C8-C9 149°, 0.00
2: H11-N1-C2-C3 -60°; N1-C2-C3-O4 -30°; C2-C3-O5-C6 179°; C3-O5-C6-Cl7 85°; N1-C2-C8-C9 -82°, 0.71
3: H11-N1-C2-C3 162°; N1-C2-C3-O4 -36°; C2-C3-O5-C6 175°; C3-O5-C6-Cl7 -179°; N1-C2-C8-C9 -85°, 6.19
4: H11-N1-C2-C3 -60°; N1-C2-C3-O4 -28°; C2-C3-O5-C6 175°; C3-O5-C6-Cl7 -178°; N1-C2-C8-C9 -83°, 7.13
5: H11-N1-C2-C3 -65°; N1-C2-C3-O4 -158°; C2-C3-O5-C6 175°; C3-O5-C6-Cl7 -84°; N1-C2-C8-C9 29°, 7.92

### N[C@H](C(=O)OCCl)c1ccccc1

1: H14-N1-C2-C3 -46°; N1-C2-C3-O4 -14°; C2-C3-O5-C6 174°; C3-O5-C6-Cl7 -82°; N1-C2-C8-C9 -92°, 0.00
2: H14-N1-C2-C3 -49°; N1-C2-C3-O4 -18°; C2-C3-O5-C6 -180°; C3-O5-C6-Cl7 85°; N1-C2-C8-C9 -103°, 0.68
3: H14-N1-C2-C3 158°; N1-C2-C3-O4 -28°; C2-C3-O5-C6 177°; C3-O5-C6-Cl7 86°; N1-C2-C8-C9 60°, 0.70
4: H14-N1-C2-C3 -160°; N1-C2-C3-O4 7°; C2-C3-O5-C6 178°; C3-O5-C6-Cl7 -83°; N1-C2-C8-C9 -138°, 3.03
5: H14-N1-C2-C3 157°; N1-C2-C3-O4 -29°; C2-C3-O5-C6 175°; C3-O5-C6-Cl7 -178°; N1-C2-C8-C9 -130°, 6.23

### N[C@H](C(=O)OCF)C1CC1

1: H11-N1-C2-C3 35°; N1-C2-C3-O4 -17°; C2-C3-O5-C6 173°; C3-O5-C6-F7 -84°; N1-C2-C8-C9 -40°, 0.00
2: H11-N1-C2-C3 162°; N1-C2-C3-O4 -34°; C2-C3-O5-C6 173°; C3-O5-C6-F7 -85°; N1-C2-C8-C9 -85°, 0.77
3: H11-N1-C2-C3 60°; N1-C2-C3-O4 -33°; C2-C3-O5-C6 175°; C3-O5-C6-F7 -83°; N1-C2-C8-C9 79°, 2.00
4: H11-N1-C2-C3 58°; N1-C2-C3-O4 -34°; C2-C3-O5-C6 -179°; C3-O5-C6-F7 83°; N1-C2-C8-C9 151°, 3.77
5: H11-N1-C2-C3 -64°; N1-C2-C3-O4 -127°; C2-C3-O5-C6 177°; C3-O5-C6-F7 -85°; N1-C2-C8-C9 -155°, 6.62

### N[C@H](C(=O)OCS)c1ccccc1

1: H14-N1-C2-C3 41°; N1-C2-C3-O4 -30°; C2-C3-O5-C6 173°; C3-O5-C6-S7 -76°; O5-C6-S7-H19 80°, 0.00
2: H14-N1-C2-C3 66°; N1-C2-C3-O4 -21°; C2-C3-O5-C6 178°; C3-O5-C6-S7 78°; O5-C6-S7-H19 -79°, 1.92
3: H14-N1-C2-C3 66°; N1-C2-C3-O4 -20°; C2-C3-O5-C6 176°; C3-O5-C6-S7 -77°; O5-C6-S7-H19 80°, 1.95
4: H14-N1-C2-C3 60°; N1-C2-C3-O4 146°; C2-C3-O5-C6 -176°; C3-O5-C6-S7 78°; O5-C6-S7-H19 -78°, 5.82
5: H14-N1-C2-C3 40°; N1-C2-C3-O4 -30°; C2-C3-O5-C6 174°; C3-O5-C6-S7 -175°; O5-C6-S7-H19 -75°, 9.69